Bond lengths and angles, computed (isolated molecules, atoms numbered as in the SMILES, hydrogens last)

COC/C=C\OP(=O)(O)O

{"bond": "C1-O2", "length_angstrom": 1.420}
{"bond": "O2-C3", "length_angstrom": 1.431}
{"bond": "C3-C4", "length_angstrom": 1.495}
{"bond": "C4=C5", "length_angstrom": 1.330}
{"bond": "C5-O6", "length_angstrom": 1.378}
{"bond": "O6-P7", "length_angstrom": 1.602}
{"bond": "P7=O8", "length_angstrom": 1.450}
{"bond": "P7-O9", "length_angstrom": 1.583}
{"bond": "P7-O10", "length_angstrom": 1.557}
{"bond": "C1-H11", "length_angstrom": 1.085}
{"bond": "C1-H12", "length_angstrom": 1.092}
{"bond": "C1-H13", "length_angstrom": 1.091}
{"bond": "C3-H14", "length_angstrom": 1.092}
{"bond": "C3-H15", "length_angstrom": 1.093}
{"bond": "C4-H16", "length_angstrom": 1.079}
{"bond": "C5-H17", "length_angstrom": 1.081}
{"bond": "O9-H18", "length_angstrom": 0.961}
{"bond": "O10-H19", "length_angstrom": 0.986}

{"angle": "C1-O2-C3", "value_degrees": 111.5}
{"angle": "O2-C3-C4", "value_degrees": 108.9}
{"angle": "C3-C4-C5", "value_degrees": 121.6}
{"angle": "C4-C5-O6", "value_degrees": 120.5}
{"angle": "C5-O6-P7", "value_degrees": 121.1}
{"angle": "O6-P7-O8", "value_degrees": 110.4}
{"angle": "O6-P7-O9", "value_degrees": 105.4}
{"angle": "O6-P7-O10", "value_degrees": 104.3}
{"angle": "O8-P7-O9", "value_degrees": 114.6}
{"angle": "O8-P7-O10", "value_degrees": 120.0}
{"angle": "O9-P7-O10", "value_degrees": 100.7}

CP(C)/C=C/OP(=O)(O)O

{"bond": "C1-P2", "length_angstrom": 1.838}
{"bond": "P2-C3", "length_angstrom": 1.838}
{"bond": "P2-C4", "length_angstrom": 1.809}
{"bond": "C4=C5", "length_angstrom": 1.329}
{"bond": "C5-O6", "length_angstrom": 1.384}
{"bond": "O6-P7", "length_angstrom": 1.583}
{"bond": "P7=O8", "length_angstrom": 1.454}
{"bond": "P7-O9", "length_angstrom": 1.574}
{"bond": "P7-O10", "length_angstrom": 1.575}
{"bond": "C1-H11", "length_angstrom": 1.089}
{"bond": "C1-H12", "length_angstrom": 1.090}
{"bond": "C1-H13", "length_angstrom": 1.091}
{"bond": "C3-H14", "length_angstrom": 1.091}
{"bond": "C3-H15", "length_angstrom": 1.090}
{"bond": "C3-H16", "length_angstrom": 1.089}
{"bond": "C4-H17", "length_angstrom": 1.086}
{"bond": "C5-H18", "length_angstrom": 1.082}
{"bond": "O9-H19", "length_angstrom": 0.961}
{"bond": "O10-H20", "length_angstrom": 0.961}

{"angle": "C1-P2-C3", "value_degrees": 98.6}
{"angle": "C1-P2-C4", "value_degrees": 99.2}
{"angle": "C3-P2-C4", "value_degrees": 99.0}
{"angle": "P2-C4-C5", "value_degrees": 119.6}
{"angle": "C4-C5-O6", "value_degrees": 120.6}
{"angle": "C5-O6-P7", "value_degrees": 119.7}
{"angle": "O6-P7-O8", "value_degrees": 116.0}
{"angle": "O6-P7-O9", "value_degrees": 101.6}
{"angle": "O6-P7-O10", "value_degrees": 102.0}
{"angle": "O8-P7-O9", "value_degrees": 116.4}
{"angle": "O8-P7-O10", "value_degrees": 116.0}
{"angle": "O9-P7-O10", "value_degrees": 102.5}

CP(C)/C=C\OP(=O)(O)O

{"bond": "C1-P2", "length_angstrom": 1.827}
{"bond": "P2-C3", "length_angstrom": 1.831}
{"bond": "P2-C4", "length_angstrom": 1.809}
{"bond": "C4=C5", "length_angstrom": 1.333}
{"bond": "C5-O6", "length_angstrom": 1.372}
{"bond": "O6-P7", "length_angstrom": 1.600}
{"bond": "P7=O8", "length_angstrom": 1.457}
{"bond": "P7-O9", "length_angstrom": 1.563}
{"bond": "P7-O10", "length_angstrom": 1.571}
{"bond": "C1-H11", "length_angstrom": 1.090}
{"bond": "C1-H12", "length_angstrom": 1.088}
{"bond": "C1-H13", "length_angstrom": 1.090}
{"bond": "C3-H14", "length_angstrom": 1.089}
{"bond": "C3-H15", "length_angstrom": 1.091}
{"bond": "C3-H16", "length_angstrom": 1.088}
{"bond": "C4-H17", "length_angstrom": 1.086}
{"bond": "C5-H18", "length_angstrom": 1.081}
{"bond": "O9-H19", "length_angstrom": 0.977}
{"bond": "O10-H20", "length_angstrom": 0.960}

{"angle": "C1-P2-C3", "value_degrees": 101.0}
{"angle": "C1-P2-C4", "value_degrees": 101.0}
{"angle": "C3-P2-C4", "value_degrees": 99.2}
{"angle": "P2-C4-C5", "value_degrees": 126.4}
{"angle": "C4-C5-O6", "value_degrees": 127.2}
{"angle": "C5-O6-P7", "value_degrees": 125.5}
{"angle": "O6-P7-O8", "value_degrees": 112.9}
{"angle": "O6-P7-O9", "value_degrees": 105.6}
{"angle": "O6-P7-O10", "value_degrees": 101.7}
{"angle": "O8-P7-O9", "value_degrees": 118.4}
{"angle": "O8-P7-O10", "value_degrees": 116.5}
{"angle": "O9-P7-O10", "value_degrees": 99.6}

N#C/C=C\OP(=O)(O)O

{"bond": "N1#C2", "length_angstrom": 1.158}
{"bond": "C2-C3", "length_angstrom": 1.425}
{"bond": "C3=C4", "length_angstrom": 1.334}
{"bond": "C4-O5", "length_angstrom": 1.364}
{"bond": "O5-P6", "length_angstrom": 1.595}
{"bond": "P6=O7", "length_angstrom": 1.453}
{"bond": "P6-O8", "length_angstrom": 1.570}
{"bond": "P6-O9", "length_angstrom": 1.567}
{"bond": "C3-H10", "length_angstrom": 1.078}
{"bond": "C4-H11", "length_angstrom": 1.081}
{"bond": "O8-H12", "length_angstrom": 0.961}
{"bond": "O9-H13", "length_angstrom": 0.961}

{"angle": "N1-C2-C3", "value_degrees": 178.8}
{"angle": "C2-C3-C4", "value_degrees": 122.6}
{"angle": "C3-C4-O5", "value_degrees": 120.7}
{"angle": "C4-O5-P6", "value_degrees": 119.7}
{"angle": "O5-P6-O7", "value_degrees": 114.6}
{"angle": "O5-P6-O8", "value_degrees": 101.7}
{"angle": "O5-P6-O9", "value_degrees": 101.6}
{"angle": "O7-P6-O8", "value_degrees": 116.6}
{"angle": "O7-P6-O9", "value_degrees": 117.6}
{"angle": "O8-P6-O9", "value_degrees": 102.4}

N#CC/C=C/OP(=O)(O)O

{"bond": "N1#C2", "length_angstrom": 1.156}
{"bond": "C2-C3", "length_angstrom": 1.462}
{"bond": "C3-C4", "length_angstrom": 1.503}
{"bond": "C4=C5", "length_angstrom": 1.328}
{"bond": "C5-O6", "length_angstrom": 1.384}
{"bond": "O6-P7", "length_angstrom": 1.580}
{"bond": "P7=O8", "length_angstrom": 1.456}
{"bond": "P7-O9", "length_angstrom": 1.572}
{"bond": "P7-O10", "length_angstrom": 1.575}
{"bond": "C3-H11", "length_angstrom": 1.091}
{"bond": "C3-H12", "length_angstrom": 1.091}
{"bond": "C4-H13", "length_angstrom": 1.081}
{"bond": "C5-H14", "length_angstrom": 1.079}
{"bond": "O9-H15", "length_angstrom": 0.961}
{"bond": "O10-H16", "length_angstrom": 0.961}

{"angle": "N1-C2-C3", "value_degrees": 178.7}
{"angle": "C2-C3-C4", "value_degrees": 113.5}
{"angle": "C3-C4-C5", "value_degrees": 122.9}
{"angle": "C4-C5-O6", "value_degrees": 125.0}
{"angle": "C5-O6-P7", "value_degrees": 123.2}
{"angle": "O6-P7-O8", "value_degrees": 117.4}
{"angle": "O6-P7-O9", "value_degrees": 100.7}
{"angle": "O6-P7-O10", "value_degrees": 101.7}
{"angle": "O8-P7-O9", "value_degrees": 115.5}
{"angle": "O8-P7-O10", "value_degrees": 115.6}
{"angle": "O9-P7-O10", "value_degrees": 103.6}

N#CC/C=C\OP(=O)(O)O

{"bond": "N1#C2", "length_angstrom": 1.156}
{"bond": "C2-C3", "length_angstrom": 1.465}
{"bond": "C3-C4", "length_angstrom": 1.510}
{"bond": "C4=C5", "length_angstrom": 1.329}
{"bond": "C5-O6", "length_angstrom": 1.375}
{"bond": "O6-P7", "length_angstrom": 1.607}
{"bond": "P7=O8", "length_angstrom": 1.450}
{"bond": "P7-O9", "length_angstrom": 1.574}
{"bond": "P7-O10", "length_angstrom": 1.557}
{"bond": "C3-H11", "length_angstrom": 1.088}
{"bond": "C3-H12", "length_angstrom": 1.091}
{"bond": "C4-H13", "length_angstrom": 1.078}
{"bond": "C5-H14", "length_angstrom": 1.080}
{"bond": "O9-H15", "length_angstrom": 0.961}
{"bond": "O10-H16", "length_angstrom": 0.972}

{"angle": "N1-C2-C3", "value_degrees": 176.4}
{"angle": "C2-C3-C4", "value_degrees": 111.0}
{"angle": "C3-C4-C5", "value_degrees": 122.5}
{"angle": "C4-C5-O6", "value_degrees": 119.5}
{"angle": "C5-O6-P7", "value_degrees": 119.3}
{"angle": "O6-P7-O8", "value_degrees": 114.1}
{"angle": "O6-P7-O9", "value_degrees": 100.3}
{"angle": "O6-P7-O10", "value_degrees": 104.8}
{"angle": "O8-P7-O9", "value_degrees": 116.5}
{"angle": "O8-P7-O10", "value_degrees": 115.1}
{"angle": "O9-P7-O10", "value_degrees": 104.3}